Conformers, calculated (isolated molecules, atoms numbered as in the SMILES, hydrogens last, ±0.4 kJ/mol)

CC(=O)NCC(=O)/C=C/CCl

conformer: shape | ΔE (kJ/mol)
1: C1-C2-N4-C5 179°; C2-N4-C5-C6 -179°; N4-C5-C6-O7 -1°; C5-C6-C8-C9 180°; C8-C9-C10-Cl11 -1° | 0.0
2: C1-C2-N4-C5 180°; C2-N4-C5-C6 -178°; N4-C5-C6-O7 0°; C5-C6-C8-C9 0°; C8-C9-C10-Cl11 -119° | 1.3
3: C1-C2-N4-C5 180°; C2-N4-C5-C6 178°; N4-C5-C6-O7 0°; C5-C6-C8-C9 -177°; C8-C9-C10-Cl11 -118° | 1.8
4: C1-C2-N4-C5 178°; C2-N4-C5-C6 -175°; N4-C5-C6-O7 0°; C5-C6-C8-C9 0°; C8-C9-C10-Cl11 -119° | 2.3

CC(=O)NCC(=O)/C=C\CCl

1: C1-C2-N4-C5 180°; C2-N4-C5-C6 178°; N4-C5-C6-O7 1°; C5-C6-C8-C9 165°; C8-C9-C10-Cl11 -141° | 0.0
2: C1-C2-N4-C5 175°; C2-N4-C5-C6 -171°; N4-C5-C6-O7 0°; C5-C6-C8-C9 -173°; C8-C9-C10-Cl11 169° | 0.2
3: C1-C2-N4-C5 177°; C2-N4-C5-C6 98°; N4-C5-C6-O7 131°; C5-C6-C8-C9 157°; C8-C9-C10-Cl11 -132° | 7.3
4: C1-C2-N4-C5 178°; C2-N4-C5-C6 98°; N4-C5-C6-O7 131°; C5-C6-C8-C9 161°; C8-C9-C10-Cl11 -140° | 8.0

COC(=O)[C@@H]1COCCC[C@@H]1CN(C(N)=O)[C@@H]1CCC[C@@H]1C(N)=O

1: C1-O2-C3-O4 -3°; O2-C3-C5-C6 -59°; C10-C11-C12-N13 45°; C11-C12-N13-C14 -97°; C12-N13-C14-N15 4°; hydrogen bond N23-H···O16 2.16 Å | 0.0
2: C1-O2-C3-O4 0°; O2-C3-C5-C6 -24°; C10-C11-C12-N13 45°; C11-C12-N13-C14 -99°; C12-N13-C14-N15 5°; hydrogen bond N15-H···O4 2.28 Å; hydrogen bond N23-H···O16 2.15 Å | 12.0
3: C1-O2-C3-O4 -1°; O2-C3-C5-C6 -3°; C10-C11-C12-N13 178°; C11-C12-N13-C14 129°; C12-N13-C14-N15 -25°; hydrogen bond N15-H···O4 1.92 Å; hydrogen bond N23-H···O16 2.08 Å | 17.7
4: C1-O2-C3-O4 0°; O2-C3-C5-C6 -62°; C10-C11-C12-N13 179°; C11-C12-N13-C14 129°; C12-N13-C14-N15 -21°; hydrogen bond N15-H···O4 2.03 Å; hydrogen bond N23-H···O16 2.09 Å | 21.6
5: C1-O2-C3-O4 -3°; O2-C3-C5-C6 4°; C10-C11-C12-N13 173°; C11-C12-N13-C14 110°; C12-N13-C14-N15 2° | 36.0